Tautomeric equilibria, computed (gas phase, 298.15 K, ±3 kJ/mol)

{"tautomer_a": "C=C(O)C1C=CC2=C(SC)C=NC2=C1", "tautomer_b": "CSc1c[nH]c2cc(C(C)=O)ccc12", "delta_h_a_to_b_kj_per_mol": -194.6, "delta_g_a_to_b_kj_per_mol": -195.0, "b_at_equilibrium": ">99"}
{"tautomer_a": "CSC1=C2C=CC(C(C)=O)C=C2N=C1", "tautomer_b": "CSc1c[nH]c2cc(C(C)=O)ccc12", "delta_h_a_to_b_kj_per_mol": -144.8, "delta_g_a_to_b_kj_per_mol": -142.9, "b_at_equilibrium": ">99"}
{"tautomer_a": "C=C(O)c1ccc2c(SC)c[nH]c2c1", "tautomer_b": "CSc1c[nH]c2cc(C(C)=O)ccc12", "delta_h_a_to_b_kj_per_mol": -54.4, "delta_g_a_to_b_kj_per_mol": -55.7, "b_at_equilibrium": ">99"}
{"tautomer_a": "CSC1=c2ccc(=C(C)O)cc2N=C1", "tautomer_b": "CSc1c[nH]c2cc(C(C)=O)ccc12", "delta_h_a_to_b_kj_per_mol": -127.7, "delta_g_a_to_b_kj_per_mol": -126.0, "b_at_equilibrium": ">99"}